Conformers (computed, isolated molecules, atoms numbered as in the SMILES, hydrogens last, from a machine-learned potential, ±0.4 kJ/mol):

C#CC[C@@H](O)C(=O)C[Si](C)(C)C:

conformer: shape | ΔE (kJ/mol)
1: C2-C3-C4-O5 166°; C3-C4-O5-H17 107°; C3-C4-C6-O7 -103°; C4-C6-C8-Si9 96°; C6-C8-Si9-C10 69°; hydrogen bond O5-H···O7 1.97 Å | 0.0
2: C2-C3-C4-O5 165°; C3-C4-O5-H17 122°; C3-C4-C6-O7 -116°; C4-C6-C8-Si9 -118°; C6-C8-Si9-C10 163°; hydrogen bond O5-H···O7 1.93 Å | 0.7
3: C2-C3-C4-O5 -70°; C3-C4-O5-H17 113°; C3-C4-C6-O7 -115°; C4-C6-C8-Si9 102°; C6-C8-Si9-C10 68°; hydrogen bond O5-H···O7 1.97 Å | 2.4
4: C2-C3-C4-O5 64°; C3-C4-O5-H17 105°; C3-C4-C6-O7 -106°; C4-C6-C8-Si9 99°; C6-C8-Si9-C10 -173°; hydrogen bond O5-H···O7 2.00 Å | 5.9
5: C2-C3-C4-O5 57°; C3-C4-O5-H17 -52°; C3-C4-C6-O7 56°; C4-C6-C8-Si9 -93°; C6-C8-Si9-C10 48° | 7.2

CP(C)[C@@]12CCCC[C@@H]1[C@@H](C(F)F)CCOC2:

1: C1-P2-C4-C5 52°; C9-C10-C11-F12 -175°; P2 on C4 axial; C17 on C4 equatorial; C10 on C9 axial | 0.0
2: C1-P2-C4-C5 -37°; C9-C10-C11-F12 76° | 15.4
3: C1-P2-C4-C5 179°; C9-C10-C11-F12 -178° | 15.9
4: C1-P2-C4-C5 -20°; C9-C10-C11-F12 -177°; P2 on C4 axial; C17 on C4 equatorial; C10 on C9 axial | 19.8
5: C1-P2-C4-C5 -74°; C9-C10-C11-F12 -175°; P2 on C4 axial; C17 on C4 equatorial; C10 on C9 axial | 24.1

CCc1ccc(C(C)=O)cn1:

1: C1-C2-C3-C4 -99°; C5-C6-C7-C8 -178° | 0.0
2: C1-C2-C3-C4 105°; C5-C6-C7-C8 1° | 3.1

C=CCC/N=C/NC(C)=O:

1: C1-C2-C3-C4 113°; C2-C3-C4-N5 -70°; C3-C4-N5-C6 109°; N5-C6-N7-C8 180°; C6-N7-C8-C9 -180° | 0.0
2: C1-C2-C3-C4 116°; C2-C3-C4-N5 -69°; C3-C4-N5-C6 111°; N5-C6-N7-C8 -180°; C6-N7-C8-C9 178° | 0.1
3: C1-C2-C3-C4 118°; C2-C3-C4-N5 -179°; C3-C4-N5-C6 -120°; N5-C6-N7-C8 180°; C6-N7-C8-C9 178° | 1.2
4: C1-C2-C3-C4 120°; C2-C3-C4-N5 63°; C3-C4-N5-C6 124°; N5-C6-N7-C8 -180°; C6-N7-C8-C9 -178° | 1.9
5: C1-C2-C3-C4 11°; C2-C3-C4-N5 72°; C3-C4-N5-C6 -129°; N5-C6-N7-C8 180°; C6-N7-C8-C9 177° | 5.0

O=C1NC(=O)[C@@H](CF)[C@@H]1F:

conformer: shape; ΔE (kJ/mol)
1: C4-C6-C7-F8 65°; 0.0
2: C4-C6-C7-F8 179°; 6.7
3: C4-C6-C7-F8 -78°; 14.8

O=C(C[C@@H](O)c1ccccc1)NC1(C(F)F)CCCCCC1:

conformer: shape | ΔE (kJ/mol)
1: O1-C2-C3-C4 50°; C2-C3-C4-O5 -66°; C3-C4-O5-H26 44°; C3-C4-C6-C7 57°; O1-C2-N12-C13 -1°; hydrogen bond O5-H···O1 1.93 Å | 0.0
2: O1-C2-C3-C4 131°; C2-C3-C4-O5 73°; C3-C4-O5-H26 180°; C3-C4-C6-C7 -79°; O1-C2-N12-C13 -7°; hydrogen bond N12-H···O5 1.97 Å | 3.4
3: O1-C2-C3-C4 54°; C2-C3-C4-O5 -66°; C3-C4-O5-H26 41°; C3-C4-C6-C7 67°; O1-C2-N12-C13 -4°; hydrogen bond O5-H···O1 1.93 Å | 6.5
4: O1-C2-C3-C4 53°; C2-C3-C4-O5 -66°; C3-C4-O5-H26 41°; C3-C4-C6-C7 -108°; O1-C2-N12-C13 -4°; hydrogen bond O5-H···O1 1.93 Å | 7.3
5: O1-C2-C3-C4 55°; C2-C3-C4-O5 -67°; C3-C4-O5-H26 41°; C3-C4-C6-C7 -110°; O1-C2-N12-C13 -4°; hydrogen bond O5-H···O1 1.94 Å | 8.4